Bond dissociation enthalpy by substituent (computed, gas phase, 298.15 K, machine-learned potential, ±0.02 eV)

substituent  molecule                 product                          bond dissociation enthalpy (eV)
carbamoyl    NC(=O)c1cncc(O)c1        NC(=O)c1[c]ncc(O)c1 + [H]        4.592
hydroxy      Oc1cncc(O)c1             Oc1[c]ncc(O)c1 + [H]             4.651
methylthio   CSc1cncc(O)c1            CSc1[c]ncc(O)c1 + [H]            4.661
vinyl        C=Cc1cncc(O)c1           C=Cc1[c]ncc(O)c1 + [H]           4.661
phenyl       Oc1cncc(-c2ccccc2)c1     Oc1cn[c]c(-c2ccccc2)c1 + [H]     4.670
mercapto     Oc1cncc(S)c1             Oc1cn[c]c(S)c1 + [H]             4.693
acetoxy      CC(=O)Oc1cncc(O)c1       CC(=O)Oc1[c]ncc(O)c1 + [H]       4.721
ethynyl      C#Cc1cncc(O)c1           C#Cc1[c]ncc(O)c1 + [H]           4.742
carboxy      O=C(O)c1cncc(O)c1        O=C(O)c1[c]ncc(O)c1 + [H]        4.747
bromo        Oc1cncc(Br)c1            Oc1cn[c]c(Br)c1 + [H]            4.756
cyano        N#Cc1cncc(O)c1           N#Cc1[c]ncc(O)c1 + [H]           4.763
nitro        O=[N+]([O-])c1cncc(O)c1  O=[N+]([O-])c1[c]ncc(O)c1 + [H]  4.789

substituent      molecule               product                           bond dissociation enthalpy (eV)
mercapto         O=S(=O)(O)OCCCS        [CH2]OS(=O)(=O)O + [CH2]CS        3.989
H                CCCOS(=O)(=O)O         [CH2]C + [CH2]OS(=O)(=O)O         3.999
ethynyl          C#CCCCOS(=O)(=O)O      C#CC[CH2] + [CH2]OS(=O)(=O)O      4.076
hydroxymethyl    O=S(=O)(O)OCCCCO       [CH2]OS(=O)(=O)O + [CH2]CCO       4.211
carboxy          O=C(O)CCCOS(=O)(=O)O   [CH2]CC(=O)O + [CH2]OS(=O)(=O)O   4.213
methoxycarbonyl  COC(=O)CCCOS(=O)(=O)O  [CH2]CC(=O)OC + [CH2]OS(=O)(=O)O  4.286
aminomethyl      NCCCCOS(=O)(=O)O       [CH2]CCN + [CH2]OS(=O)(=O)O       4.380

substituent    molecule                                     product                                              bond dissociation enthalpy (eV)
nitro          CS(=O)(=O)c1cccc(S(=O)(=O)NC[N+](=O)[O-])c1  CS(=O)(=O)c1[c]ccc(S(=O)(=O)NC[N+](=O)[O-])c1 + [H]  4.953
hydroxymethyl  CS(=O)(=O)c1cccc(S(=O)(=O)NCCO)c1            CS(=O)(=O)c1[c]ccc(S(=O)(=O)NCCO)c1 + [H]            4.962
ethynyl        C#CCNS(=O)(=O)c1cccc(S(C)(=O)=O)c1           C#CCNS(=O)(=O)c1cc[c]c(S(C)(=O)=O)c1 + [H]           4.974
vinyl          C=CCNS(=O)(=O)c1cccc(S(C)(=O)=O)c1           C=CCNS(=O)(=O)c1cc[c]c(S(C)(=O)=O)c1 + [H]           4.975
cyclopropyl    CS(=O)(=O)c1cccc(S(=O)(=O)NCC2CC2)c1         CS(=O)(=O)c1[c]ccc(S(=O)(=O)NCC2CC2)c1 + [H]         4.987
methoxy        COCNS(=O)(=O)c1cccc(S(C)(=O)=O)c1            COCNS(=O)(=O)c1cc[c]c(S(C)(=O)=O)c1 + [H]            4.988
fluoro         CS(=O)(=O)c1cccc(S(=O)(=O)NCF)c1             CS(=O)(=O)c1[c]ccc(S(=O)(=O)NCF)c1 + [H]             4.989
ethyl          CCCNS(=O)(=O)c1cccc(S(C)(=O)=O)c1            CCCNS(=O)(=O)c1cc[c]c(S(C)(=O)=O)c1 + [H]            4.990
hydroxy        CS(=O)(=O)c1cccc(S(=O)(=O)NCO)c1             CS(=O)(=O)c1[c]ccc(S(=O)(=O)NCO)c1 + [H]             4.991
formyl         CS(=O)(=O)c1cccc(S(=O)(=O)NCC=O)c1           CS(=O)(=O)c1[c]ccc(S(=O)(=O)NCC=O)c1 + [H]           4.993
acetyl         CC(=O)CNS(=O)(=O)c1cccc(S(C)(=O)=O)c1        CC(=O)CNS(=O)(=O)c1cc[c]c(S(C)(=O)=O)c1 + [H]        5.001
carboxy        CS(=O)(=O)c1cccc(S(=O)(=O)NCC(=O)O)c1        CS(=O)(=O)c1[c]ccc(S(=O)(=O)NCC(=O)O)c1 + [H]        5.024